Conformers, computed (isolated molecules, atoms numbered as in the SMILES, hydrogens last, ±0.1 kcal/mol):

**CC(C)(C)C[C@H](O)CS(C)(=O)=O**

| conformer | shape | relative energy (kcal/mol) |
| --- | --- | --- |
| 1 | C1-C2-C5-C6 77°; C2-C5-C6-O7 -62°; C5-C6-O7-H25 -172°; C5-C6-C8-S9 -171°; C6-C8-S9-C10 73°; hydrogen bond O7-H···O11 1.96 Å | 0.00 |
| 2 | C1-C2-C5-C6 -163°; C2-C5-C6-O7 -60°; C5-C6-O7-H25 -177°; C5-C6-C8-S9 -165°; C6-C8-S9-C10 -168°; hydrogen bond O7-H···O12 2.02 Å | 0.12 |
| 3 | C1-C2-C5-C6 180°; C2-C5-C6-O7 -73°; C5-C6-O7-H25 -67°; C5-C6-C8-S9 56°; C6-C8-S9-C10 158°; hydrogen bond O7-H···O11 2.04 Å | 1.67 |
| 4 | C1-C2-C5-C6 61°; C2-C5-C6-O7 -72°; C5-C6-O7-H25 -70°; C5-C6-C8-S9 63°; C6-C8-S9-C10 -88°; hydrogen bond O7-H···O12 2.00 Å | 1.99 |

**C/N=C(/O)COc1ccccc1**

| conformer | shape | relative energy (kcal/mol) |
| --- | --- | --- |
| 1 | N2-C3-O4-H16 -2°; N2-C3-C5-O6 -43°; C3-C5-O6-C7 -66°; C5-O6-C7-C8 176° | 0.00 |
| 2 | N2-C3-O4-H16 -1°; N2-C3-C5-O6 -60°; C3-C5-O6-C7 175°; C5-O6-C7-C8 -175° | 0.99 |
| 3 | N2-C3-O4-H16 -1°; N2-C3-C5-O6 156°; C3-C5-O6-C7 -71°; C5-O6-C7-C8 2° | 1.77 |
| 4 | N2-C3-O4-H16 0°; N2-C3-C5-O6 -174°; C3-C5-O6-C7 -180°; C5-O6-C7-C8 180° | 2.76 |

**O=C(N[C@]1(Cc2ccccn2)CCCN1)c1ccccn1**

| conformer | shape | relative energy (kcal/mol) |
| --- | --- | --- |
| 1 | O1-C2-N3-C4 -2°; C2-N3-C4-C5 -66°; N3-C4-C5-C6 -51°; C4-C5-C6-C7 100°; O1-C2-C16-C17 -1° | 0.00 |
| 2 | O1-C2-N3-C4 -3°; C2-N3-C4-C5 -66°; N3-C4-C5-C6 -55°; C4-C5-C6-C7 94°; O1-C2-C16-C17 0°; hydrogen bond N15-H···O1 2.29 Å | 0.04 |
| 3 | O1-C2-N3-C4 4°; C2-N3-C4-C5 -175°; N3-C4-C5-C6 -58°; C4-C5-C6-C7 -106°; O1-C2-C16-C17 2°; hydrogen bond N3-H···N11 2.10 Å | 1.48 |
| 4 | O1-C2-N3-C4 4°; C2-N3-C4-C5 -179°; N3-C4-C5-C6 -62°; C4-C5-C6-C7 -106°; O1-C2-C16-C17 0°; hydrogen bond N3-H···N11 2.15 Å; hydrogen bond N15-H···O1 2.26 Å | 1.89 |
| 5 | O1-C2-N3-C4 -1°; C2-N3-C4-C5 63°; N3-C4-C5-C6 170°; C4-C5-C6-C7 -98°; O1-C2-C16-C17 1° | 2.68 |

**C#C[C@]1(C=O)C[C@H](Cl)CO1**

| conformer | shape | relative energy (kcal/mol) |
| --- | --- | --- |
| 1 | C2-C3-C4-O5 -115° | 0.00 |
| 2 | C2-C3-C4-O5 -132° | 0.28 |
| 3 | C2-C3-C4-O5 150° | 1.75 |

17
C#C[C@]1(C=O)C[C@H](Cl)CO1 conformer 1, 0.00 kcal/mol
C 0.228 -2.438 -1.951
C 0.013 -1.581 -1.131
C -0.321 -0.561 -0.141
C -1.745 -0.822 0.367
O -2.668 -0.071 0.196
C -0.134 0.873 -0.643
C 0.360 1.574 0.611
Cl 1.263 3.063 0.278
C 1.229 0.502 1.240
O 0.494 -0.703 1.039
H 0.436 -3.189 -2.673
H -1.840 -1.756 0.943
H -1.063 1.279 -1.031
H 0.636 0.905 -1.411
H -0.465 1.842 1.267
H 1.382 0.628 2.308
H 2.194 0.455 0.730

17
C#C[C@]1(C=O)C[C@H](Cl)CO1 conformer 2, 0.28 kcal/mol
C 3.043 -0.193 0.552
C 1.841 -0.182 0.475
C 0.385 -0.257 0.434
C -0.087 -1.233 1.525
O -0.881 -2.118 1.342
C -0.203 -0.589 -0.950
C -1.016 0.650 -1.303
Cl -0.032 1.826 -2.224
C -1.351 1.203 0.067
O -0.168 1.008 0.831
H 4.103 -0.180 0.602
H 0.325 -1.009 2.521
H -0.865 -1.449 -0.849
H 0.566 -0.808 -1.681
H -1.891 0.436 -1.907
H -2.187 0.634 0.489
H -1.582 2.263 0.075

17
C#C[C@]1(C=O)C[C@H](Cl)CO1 conformer 3, 1.75 kcal/mol
C 0.866 -2.884 -1.016
C 0.409 -1.866 -0.561
C -0.211 -0.642 -0.060
C -1.736 -0.741 -0.227
O -2.506 -0.191 0.512
C 0.259 0.622 -0.810
C 0.105 1.667 0.279
Cl 1.068 3.128 -0.018
C 0.569 0.904 1.507
O 0.107 -0.430 1.306
H 1.288 -3.779 -1.402
H -2.072 -1.316 -1.108
H 1.308 0.516 -1.084
H -0.323 0.829 -1.706
H -0.929 1.983 0.386
H 0.140 1.280 2.432
H 1.659 0.921 1.570